Calculated electron affinities of radicals (gas phase, 298.15 K, machine-learned potential, ±0.6 kcal/mol)

radical: anion; electron affinity (kcal/mol)
CSc1ccc(C([NH])=O)s1: CSc1ccc(C([NH-])=O)s1; 75.1
CSC[N]S(=O)(=O)c1cccc(C(C)(C)C)c1: CSC[N-]S(=O)(=O)c1cccc(C(C)(C)C)c1; 78.3